Proton affinities (computed, isolated molecules, 298.15 K, ±0.02 eV)

**COC(=O)C(O)C(=O)OCC1CC1**

| ion formed | atom | proton affinity (eV) |
| --- | --- | --- |
| COC(=O)C(O)C(=[OH+])OCC1CC1 | O | 8.945 |
| COC(=[OH+])C(O)C(=O)OCC1CC1 | O | 8.931 |
| COC(=O)C([OH2+])C(=O)OCC1CC1 | O | 8.665 |

**COC(=O)C(O)C(=O)OCCl**

| ion formed | atom | proton affinity (eV) |
| --- | --- | --- |
| COC(=[OH+])C(O)C(=O)OCCl | O | 8.624 |
| COC(=O)C(O)C(=[OH+])OCCl | O | 8.579 |
| COC(=O)C([OH2+])C(=O)OCCl | O | 8.353 |
| C[OH+]C(=O)C(O)C(=O)OCCl | O | 7.819 |

**COC(=O)C(O)C(=O)OCF**

| ion formed | atom | proton affinity (eV) |
| --- | --- | --- |
| COC(=[OH+])C(O)C(=O)OCF | O | 8.622 |
| COC(=O)C(O)C(=[OH+])OCF | O | 8.563 |
| COC(=O)C([OH2+])C(=O)OCF | O | 8.345 |

**COC(=O)C(O)C(=O)OCN**

| ion formed | atom | proton affinity (eV) |
| --- | --- | --- |
| COC(=O)C(O)C(=O)OC[NH3+] | N | 9.302 |

**COC(=O)C(O)C(=O)OCN(C)C**

| ion formed | atom | proton affinity (eV) |
| --- | --- | --- |
| COC(=O)C(O)C(=O)OC[NH+](C)C | N | 9.742 |

**COC(=O)C(O)C(=O)OCO**

| ion formed | atom | proton affinity (eV) |
| --- | --- | --- |
| COC(=O)C(O)C(=[OH+])OCO | O | 8.719 |
| COC(=[OH+])C(O)C(=O)OCO | O | 8.695 |
| COC(=O)C([OH2+])C(=O)OCO | O | 8.421 |
| COC(=O)C(O)C(=O)[OH+]CO | O | 7.937 |

**COC(=O)C(O)C(=O)OCOC(C)=O**

| ion formed | atom | proton affinity (eV) |
| --- | --- | --- |
| COC(=[OH+])C(O)C(=O)OCOC(C)=O | O | 8.851 |
| COC(=O)C(O)C(=[OH+])OCOC(C)=O | O | 8.820 |
| COC(=O)C(O)C(=O)OCOC(C)=[OH+] | O | 8.803 |
| COC(=O)C([OH2+])C(=O)OCOC(C)=O | O | 8.697 |
| COC(=O)C(O)C(=O)[OH+]COC(C)=O | O | 8.157 |
| C[OH+]C(=O)C(O)C(=O)OCOC(C)=O | O | 8.143 |

**COC(=O)C(O)C(=O)OCS(C)(=O)=O**

| ion formed | atom | proton affinity (eV) |
| --- | --- | --- |
| COC(=[OH+])C(O)C(=O)OCS(C)(=O)=O | O | 8.875 |
| COC(=O)C([OH2+])C(=O)OCS(C)(=O)=O | O | 8.653 |
| COC(=O)C(O)C(=O)OCS(C)(=O)=[OH+] | O | 8.651 |
| COC(=O)C(O)C(=[OH+])OCS(C)(=O)=O | O | 8.502 |
| C[OH+]C(=O)C(O)C(=O)OCS(C)(=O)=O | O | 8.293 |
| COC(=O)C(O)C(=O)[OH+]CS(C)(=O)=O | O | 7.866 |